**Bond strengths, computed (gas phase, 298.15 K, some bonds left out, from a machine-learned potential, ±0.6 kcal/mol)**

COc1cccc(F)c1Nc1ccc2nnoc2c1

bond: radicals formed; bond dissociation enthalpy (kcal/mol)
- C-F: COc1ccc[c]c1Nc1ccc2nnoc2c1 + [F]; 122.6
- C-H: COc1cccc(F)c1Nc1[c]c2onnc2cc1 + [H]; 116.3
- C-H: COc1cc[c]c(F)c1Nc1ccc2nnoc2c1 + [H]; 116.1
- C-H: COc1cccc(F)c1Nc1c[c]c2nnoc2c1 + [H]; 115.1
- C-H: COc1cccc(F)c1Nc1[c]cc2nnoc2c1 + [H]; 114.4
- C-H: COc1c[c]cc(F)c1Nc1ccc2nnoc2c1 + [H]; 113.6
- C-H: COc1[c]ccc(F)c1Nc1ccc2nnoc2c1 + [H]; 113.5
- C-O: C[O] + Fc1ccc[c]c1Nc1ccc2nnoc2c1; 100.0
- C-H: [CH2]Oc1cccc(F)c1Nc1ccc2nnoc2c1 + [H]; 98.5
- C-N: COc1[c]c(F)ccc1 + [NH]c1ccc2nnoc2c1; 91.5
- N-H: COc1cccc(F)c1[N]c1ccc2nnoc2c1 + [H]; 89.5
- C-N: COc1cccc(F)c1[NH] + [c]1ccc2nnoc2c1; 88.7
- C-O: [CH3] + [O]c1cccc(F)c1Nc1ccc2nnoc2c1; 58.7

COc1cccc(OC(C)C(N)=O)c1

- N-H: COc1cccc(OC(C)C([NH])=O)c1 + [H]; 115.0
- C-H: COc1cc[c]c(OC(C)C(N)=O)c1 + [H]; 114.3
- C-H: COc1[c]ccc(OC(C)C(N)=O)c1 + [H]; 113.9
- C-H: COc1[c]c(OC(C)C(N)=O)ccc1 + [H]; 112.8
- C-H: COc1c[c]cc(OC(C)C(N)=O)c1 + [H]; 112.7
- C-H: [CH2]C(Oc1cccc(OC)c1)C(N)=O + [H]; 103.1
- C-O: C[O] + CC(Oc1c[c]ccc1)C(N)=O; 102.2
- C-O: COc1c[c]ccc1 + CC([O])C(N)=O; 101.9
- C-N: COc1cccc(OC(C)[C]=O)c1 + [NH2]; 101.6
- C-H: [CH2]Oc1cccc(OC(C)C(N)=O)c1 + [H]; 97.9
- C-H: COc1cccc(O[C](C)C(N)=O)c1 + [H]; 90.3
- C-C: C[CH]Oc1cccc(OC)c1 + N[C]=O; 85.1
- C-C: COc1cccc(O[CH]C(N)=O)c1 + [CH3]; 83.0
- C-O: [CH3] + CC(Oc1cccc([O])c1)C(N)=O; 65.3
- C-O: COc1cccc([O])c1 + C[CH]C(N)=O; 61.8

COc1cccc(OC2CCC3CCCCCCC3C2)c1

- C-H: COc1[c]c(OC2CCC3CCCCCCC3C2)ccc1 + [H]; 115.5
- C-H: COc1[c]ccc(OC2CCC3CCCCCCC3C2)c1 + [H]; 114.9
- C-H: COc1c[c]cc(OC2CCC3CCCCCCC3C2)c1 + [H]; 113.3
- C-H: COc1cc[c]c(OC2CCC3CCCCCCC3C2)c1 + [H]; 113.0
- C-O: COc1c[c]ccc1 + [O]C1CCC2CCCCCCC2C1; 103.2
- C-O: C[O] + [c]1cccc(OC2CCC3CCCCCCC3C2)c1; 103.0
- C-H: COc1cccc(OC2[CH]CC3CCCCCCC3C2)c1 + [H]; 100.8
- C-H: COc1cccc(OC2[CH]C3CCCCCCC3CC2)c1 + [H]; 100.7
- C-H: COc1cccc(OC2C[CH]C3CCCCCCC3C2)c1 + [H]; 100.1
- C-H: [CH2]Oc1cccc(OC2CCC3CCCCCCC3C2)c1 + [H]; 98.9
- C-H: COc1cccc(OC2CCC3CCCCC[CH]C3C2)c1 + [H]; 97.3
- C-H: COc1cccc(OC2CCC3CC[CH]CCCC3C2)c1 + [H]; 97.0
- C-H: COc1cccc(OC2CCC3CCC[CH]CCC3C2)c1 + [H]; 96.7
- C-H: COc1cccc(OC2CCC3CCCC[CH]CC3C2)c1 + [H]; 96.5
- C-H: COc1cccc(OC2CCC3CCCCCC[C]3C2)c1 + [H]; 96.3
- C-H: COc1cccc(O[C]2CCC3CCCCCCC3C2)c1 + [H]; 96.1
- C-H: COc1cccc(OC2CCC3[CH]CCCCCC3C2)c1 + [H]; 95.4
- C-H: COc1cccc(OC2CCC3C[CH]CCCCC3C2)c1 + [H]; 94.9
- C-H: COc1cccc(OC2CC[C]3CCCCCCC3C2)c1 + [H]; 94.1
- C-O: COc1cccc([O])c1 + [CH]1CCC2CCCCCCC2C1; 67.5
- C-O: [CH3] + [O]c1cccc(OC2CCC3CCCCCCC3C2)c1; 63.6

COc1cccc(SC(=O)O)n1

- C-H: COc1[c]ccc(SC(=O)O)n1 + [H]; 116.5
- C-H: COc1cc[c]c(SC(=O)O)n1 + [H]; 116.1
- C-H: COc1c[c]cc(SC(=O)O)n1 + [H]; 112.9
- C-O: C[O] + O=C(O)Sc1ccc[c]n1; 106.8
- C-O: COc1cccc(S[C]=O)n1 + [OH]; 105.3
- C-H: [CH2]Oc1cccc(SC(=O)O)n1 + [H]; 99.9
- C-S: COc1ccc[c]n1 + O=C(O)[S]; 88.1
- C-S: COc1cccc([S])n1 + O=[C]O; 76.1
- C-O: [CH3] + [O]c1cccc(SC(=O)O)n1; 71.2

COc1cccc([N+](=O)[O-])c1OCC(C)(NO)Oc1nc(S)no1

- C-H: COc1cc[c]c([N+](=O)[O-])c1OCC(C)(NO)Oc1nc(S)no1 + [H]; 115.7
- C-O: COc1cccc([N+](=O)[O-])c1OCC(C)([O])NO + Sc1n[c]on1; 115.5
- C-H: COc1c[c]cc([N+](=O)[O-])c1OCC(C)(NO)Oc1nc(S)no1 + [H]; 113.7
- C-H: COc1[c]ccc([N+](=O)[O-])c1OCC(C)(NO)Oc1nc(S)no1 + [H]; 111.9
- C-H: [CH2]C(COc1c(OC)cccc1[N+](=O)[O-])(NO)Oc1nc(S)no1 + [H]; 103.0
- C-O: C[O] + CC(COc1[c]cccc1[N+](=O)[O-])(NO)Oc1nc(S)no1; 100.6
- C-H: COc1cccc([N+](=O)[O-])c1O[CH]C(C)(NO)Oc1nc(S)no1 + [H]; 98.7
- C-H: [CH2]Oc1cccc([N+](=O)[O-])c1OCC(C)(NO)Oc1nc(S)no1 + [H]; 98.0
- C-O: COc1[c]c([N+](=O)[O-])ccc1 + CC(C[O])(NO)Oc1nc(S)no1; 96.9
- C-C: COc1cccc([N+](=O)[O-])c1OC[C](NO)Oc1nc(S)no1 + [CH3]; 92.7
- C-S: COc1cccc([N+](=O)[O-])c1OCC(C)(NO)Oc1n[c]no1 + [SH]; 91.7
- C-C: [CH2]Oc1c(OC)cccc1[N+](=O)[O-] + C[C](NO)Oc1nc(S)no1; 89.6
- N-H: COc1cccc([N+](=O)[O-])c1OCC(C)([N]O)Oc1nc(S)no1 + [H]; 87.7
- S-H: COc1cccc([N+](=O)[O-])c1OCC(C)(NO)Oc1nc([S])no1 + [H]; 83.6
- O-H: COc1cccc([N+](=O)[O-])c1OCC(C)(N[O])Oc1nc(S)no1 + [H]; 76.7
- C-N: COc1cccc([N+](=O)[O-])c1OC[C](C)Oc1nc(S)no1 + [NH]O; 74.6
- C-O: COc1cccc([N+](=O)[O-])c1[O] + [CH2]C(C)(NO)Oc1nc(S)no1; 66.3
- N-O: COc1cccc([N+](=O)[O-])c1OCC(C)([NH])Oc1nc(S)no1 + [OH]; 66.0
- C-O: COc1cccc([N+](=O)[O-])c1OC[C](C)NO + [O]c1nc(S)no1; 65.6
- C-O: [CH3] + CC(COc1c([O])cccc1[N+](=O)[O-])(NO)Oc1nc(S)no1; 63.3

COc1cccc2c1ccc1ccncc12

- C-H: COc1cccc2c1[c]cc1ccncc12 + [H]; 113.4
- C-H: COc1cccc2c1ccc1[c]cncc12 + [H]; 113.4
- C-H: COc1cccc2c1c[c]c1ccncc12 + [H]; 113.3
- C-H: COc1[c]ccc2c1ccc1ccncc12 + [H]; 113.0
- C-H: COc1c[c]cc2c1ccc1ccncc12 + [H]; 112.6
- C-H: COc1cc[c]c2c1ccc1ccncc12 + [H]; 112.5
- C-H: COc1cccc2c1ccc1c[c]ncc12 + [H]; 108.4
- C-H: COc1cccc2c1ccc1ccn[c]c12 + [H]; 104.6
- C-O: C[O] + [c]1cccc2c1ccc1ccncc12; 102.5
- C-H: [CH2]Oc1cccc2c1ccc1ccncc12 + [H]; 98.0
- C-O: [CH3] + [O]c1cccc2c1ccc1ccncc12; 61.1

COc1cccc2cnnnc12

- C-H: COc1cc[c]c2cnnnc12 + [H]; 114.6
- C-H: COc1[c]ccc2cnnnc12 + [H]; 112.9
- C-H: COc1c[c]cc2cnnnc12 + [H]; 112.6
- C-O: C[O] + [c]1cccc2cnnnc12; 102.8
- C-H: [CH2]Oc1cccc2cnnnc12 + [H]; 98.5
- C-O: [CH3] + [O]c1cccc2cnnnc12; 65.5

COc1cccc2nnccc12

- C-H: COc1cc[c]c2nnccc12 + [H]; 116.2
- C-H: COc1[c]ccc2nnccc12 + [H]; 113.1
- C-H: COc1c[c]cc2nnccc12 + [H]; 112.6
- C-H: COc1cccc2nnc[c]c12 + [H]; 112.5
- C-H: COc1cccc2nn[c]cc12 + [H]; 110.5
- C-O: C[O] + [c]1cccc2nnccc12; 103.1
- C-H: [CH2]Oc1cccc2nnccc12 + [H]; 98.4
- C-O: [CH3] + [O]c1cccc2nnccc12; 60.8